Proton affinities, computed (isolated molecules, 298.15 K, ±2 kJ/mol)

CC(=O)Oc1ccc(CF)s1

ion formed,atom,proton affinity (kJ/mol)
CC(=[OH+])Oc1ccc(CF)s1,O,815.6

CC(=O)Oc1ccc(N(C)C)s1

ion formed,atom,proton affinity (kJ/mol)
CC(=O)Oc1ccc([NH+](C)C)s1,N,923.6
CC(=O)[OH+]c1ccc(N(C)C)s1,O,777.2

CC(=O)Oc1ccc(S(C)(=O)=O)s1

ion formed,atom,proton affinity (kJ/mol)
CC(=O)Oc1ccc(S(C)(=O)=[OH+])s1,O,829.7
CC(=[OH+])Oc1ccc(S(C)(=O)=O)s1,O,794.0

2-acetoxythiophene (CC(=O)Oc1cccs1)

ion formed,atom,proton affinity (kJ/mol)
CC(=[OH+])Oc1cccs1,O,807.2